## Computed enthalpies of isomers (isolated molecules, 298.15 K, ±0.8 kJ/mol)

### C16H30NO3P

isomer	ΔH relative to the lowest isomer listed (kJ/mol)
CCO[C@H](C(C)=O)[P@@](C)[C@H]1C[C@H]2CCCC[C@@H](NC)[C@H]2O1	15
CCO[C@H](C(C)=O)[P@](C)[C@H]1C[C@H]2CCCC[C@@H](NC)[C@@H]2O1	3
CCO[C@H](C(C)=O)[P@](C)[C@H]1C[C@@H]2CCCC[C@@H](NC)[C@H]2O1	2
CCO[C@H](C(C)=O)[P@](C)[C@@H]1C[C@@H]2CCCC[C@H](NC)[C@@H]2O1	0

### C7H11BrO

isomer	ΔH relative to the lowest isomer listed (kJ/mol)
O=C[C@H]1CCC[C@@H](Br)C1	2
O=C[C@H]1CCC[C@H](Br)C1	0

### C5H11FO2S

isomer	ΔH relative to the lowest isomer listed (kJ/mol)
C[S@](=O)[C@@H](F)CCCO	7
C[S@](=O)[C@H](F)CCCO	0